Computed geometry (gas phase, Å, at the energy minimum):

21
C5H10BNO4
H -0.618 0.336 -3.919
C -0.342 -0.087 0.889
C 0.019 1.658 -2.511
H -1.743 -0.412 -0.840
C 0.362 -0.141 2.210
H 0.954 2.141 -2.234
H 0.480 1.397 -4.481
C -0.442 0.804 -1.375
O -0.313 -2.615 2.470
O -1.529 0.105 -1.660
O -1.367 -0.782 0.715
H -0.293 0.360 2.932
H 1.062 1.336 0.007
N 0.239 0.821 -3.686
C 0.172 0.752 -0.160
H -0.995 -2.289 1.867
B 0.555 -1.619 2.764
O 1.615 -1.854 3.584
H 1.298 0.413 2.192
H 1.623 -2.763 3.892
H -0.737 2.440 -2.656

Structure: NC/C(O)=C/C(=O)CB(O)O